# Conformers, computed (isolated molecules, atoms numbered as in the SMILES, hydrogens last, ±0.4 kJ/mol)

## ClCC/C=C\C1CCC1

conformer  shape                                                    ΔE (kJ/mol)
1          Cl1-C2-C3-C4 -177°; C2-C3-C4-C5 -97°; C4-C5-C6-C7 129°   0.00
2          Cl1-C2-C3-C4 67°; C2-C3-C4-C5 -105°; C4-C5-C6-C7 124°    0.13
3          Cl1-C2-C3-C4 66°; C2-C3-C4-C5 128°; C4-C5-C6-C7 -131°    2.41
4          Cl1-C2-C3-C4 180°; C2-C3-C4-C5 -100°; C4-C5-C6-C7 -177°  2.98
5          Cl1-C2-C3-C4 65°; C2-C3-C4-C5 108°; C4-C5-C6-C7 -179°    5.34

## NC[C@@H](N)[C@@H]1CCCNC1

conformer  shape                                                                                          ΔE (kJ/mol)
1          H11-N1-C2-C3 173°; N1-C2-C3-N4 -68°; C2-C3-N4-H16 -64°; C2-C3-C5-C6 176°; C3 on C5 equatorial  0.00
2          H11-N1-C2-C3 -169°; N1-C2-C3-N4 60°; C2-C3-N4-H16 62°; C2-C3-C5-C6 -70°; C3 on C5 equatorial   2.15
3          H11-N1-C2-C3 162°; N1-C2-C3-N4 54°; C2-C3-N4-H16 -70°; C2-C3-C5-C6 62°; C3 on C5 equatorial    5.23
4          H11-N1-C2-C3 76°; N1-C2-C3-N4 178°; C2-C3-N4-H16 52°; C2-C3-C5-C6 -65°; C3 on C5 equatorial    6.03
5          H11-N1-C2-C3 55°; N1-C2-C3-N4 54°; C2-C3-N4-H16 -63°; C2-C3-C5-C6 -179°; C3 on C5 equatorial   6.27

## CCOC(=O)NCC(C)C

conformer  shape                                                                                     ΔE (kJ/mol)
1          C1-C2-O3-C4 -83°; C2-O3-C4-O5 -3°; O3-C4-N6-C7 173°; C4-N6-C7-C8 -80°; N6-C7-C8-C9 -61°   0.00
2          C1-C2-O3-C4 82°; C2-O3-C4-O5 1°; O3-C4-N6-C7 175°; C4-N6-C7-C8 -80°; N6-C7-C8-C9 175°     0.08
3          C1-C2-O3-C4 -180°; C2-O3-C4-O5 -1°; O3-C4-N6-C7 174°; C4-N6-C7-C8 -80°; N6-C7-C8-C9 -62°  0.45
4          C1-C2-O3-C4 -177°; C2-O3-C4-O5 1°; O3-C4-N6-C7 -172°; C4-N6-C7-C8 99°; N6-C7-C8-C9 -61°   1.04

## CC(C)(C)C[SiH2]N

conformer  shape                                                     ΔE (kJ/mol)
1          C1-C2-C5-Si6 72°; C2-C5-Si6-N7 80°; C5-Si6-N7-H21 155°    0.00
2          C1-C2-C5-Si6 170°; C2-C5-Si6-N7 169°; C5-Si6-N7-H21 -56°  0.13
3          C1-C2-C5-Si6 72°; C2-C5-Si6-N7 79°; C5-Si6-N7-H21 81°     1.73
4          C1-C2-C5-Si6 180°; C2-C5-Si6-N7 -180°; C5-Si6-N7-H21 72°  1.90

## Cc1ccnnc1[Si@@](C)(CS[C@@H]1CCCC[C@@H](S)CC1)CC(C)C

conformer  shape                                                                                                       ΔE (kJ/mol)
1          N6-C7-Si8-C9 -43°; C7-Si8-C10-S11 68°; Si8-C10-S11-C12 -151°; C10-S11-C12-C13 -167°; C16-C17-S18-H45 172°   0.00
2          N6-C7-Si8-C9 -44°; C7-Si8-C10-S11 71°; Si8-C10-S11-C12 -139°; C10-S11-C12-C13 -165°; C16-C17-S18-H45 78°    10.46
3          N6-C7-Si8-C9 128°; C7-Si8-C10-S11 20°; Si8-C10-S11-C12 58°; C10-S11-C12-C13 -156°; C16-C17-S18-H45 -177°    11.32
4          N6-C7-Si8-C9 -135°; C7-Si8-C10-S11 -92°; Si8-C10-S11-C12 66°; C10-S11-C12-C13 -162°; C16-C17-S18-H45 -59°   16.61
5          N6-C7-Si8-C9 160°; C7-Si8-C10-S11 -58°; Si8-C10-S11-C12 -177°; C10-S11-C12-C13 -157°; C16-C17-S18-H45 -67°  16.73